Bond dissociation enthalpies, computed (isolated molecules, 298.15 K, some bonds left out, machine-learned potential, ±0.5 kcal/mol):

CCCOOC

| bond | radicals formed | bond dissociation enthalpy (kcal/mol) |
| --- | --- | --- |
| C-C | [CH3] (methyl radical) + [CH2]COOC | 90.7 |
| C-O | [CH2]CC + CO[O] | 68.9 |
| O-O | CCC[O] + C[O] (methoxy radical) | 38.1 |
| C-O | CCCO[O] + [CH3] (methyl radical) | 66.2 |
| C-H | [CH2]CCOOC + [H] (hydrogen atom) | 101.1 |
| C-H | C[CH]COOC + [H] (hydrogen atom) | 99.4 |

CCCS(C)=O

| bond | radicals formed | bond dissociation enthalpy (kcal/mol) |
| --- | --- | --- |
| C-C | [CH3] (methyl radical) + [CH2]CS(C)=O | 88.3 |
| C-C | [CH2]C (ethyl radical) + [CH2]S(C)=O | 89.2 |
| C-S | [CH2]CC + C[S]=O | 54.4 |
| C-S | CCC[S]=O + [CH3] (methyl radical) | 54.3 |
| C-H | [CH2]CCS(C)=O + [H] (hydrogen atom) | 101.5 |
| C-H | C[CH]CS(C)=O + [H] (hydrogen atom) | 97.2 |
| C-H | CC[CH]S(C)=O + [H] (hydrogen atom) | 98.4 |
| C-H | [CH2]S(=O)CCC + [H] (hydrogen atom) | 101.3 |

CCC[Si](C)(C)C

| bond | radicals formed | bond dissociation enthalpy (kcal/mol) |
| --- | --- | --- |
| C-C | [CH3] (methyl radical) + [CH2]C[Si](C)(C)C | 86.6 |
| C-C | [CH2]C (ethyl radical) + [CH2][Si](C)(C)C | 85.6 |
| C-Si | [CH2]CC + C[Si](C)C | 89.6 |
| C-Si | CCC[Si](C)C + [CH3] (methyl radical) | 92.9 |
| C-H | [CH2]CC[Si](C)(C)C + [H] (hydrogen atom) | 101.4 |
| C-H | C[CH]C[Si](C)(C)C + [H] (hydrogen atom) | 96.3 |
| C-H | CC[CH][Si](C)(C)C + [H] (hydrogen atom) | 97.9 |
| C-H | [CH2][Si](C)(C)CCC + [H] (hydrogen atom) | 101.3 |

CCCc1ccc(C(F)(F)F)cc1

| bond | radicals formed | bond dissociation enthalpy (kcal/mol) |
| --- | --- | --- |
| C-C | [CH3] (methyl radical) + [CH2]Cc1ccc(C(F)(F)F)cc1 | 90.2 |
| C-C | [CH2]C (ethyl radical) + [CH2]c1ccc(C(F)(F)F)cc1 | 77.1 |
| C-C | [CH2]CC + FC(F)(F)c1cc[c]cc1 | 103.6 |
| C-C | CCCc1cc[c]cc1 + F[C](F)F | 111.2 |
| C-F | CCCc1ccc([C](F)F)cc1 + [F] (fluorine atom) | 119.7 |
| C-H | [CH2]CCc1ccc(C(F)(F)F)cc1 + [H] (hydrogen atom) | 101.6 |
| C-H | C[CH]Cc1ccc(C(F)(F)F)cc1 + [H] (hydrogen atom) | 99.2 |
| C-H | CC[CH]c1ccc(C(F)(F)F)cc1 + [H] (hydrogen atom) | 88.2 |
| C-H | CCCc1[c]cc(C(F)(F)F)cc1 + [H] (hydrogen atom) | 113.1 |
| C-H | CCCc1c[c]c(C(F)(F)F)cc1 + [H] (hydrogen atom) | 113.9 |

CCCc1ccc(C)cc1

| bond | radicals formed | bond dissociation enthalpy (kcal/mol) |
| --- | --- | --- |
| C-C | [CH3] (methyl radical) + [CH2]Cc1ccc(C)cc1 | 90.0 |
| C-C | [CH2]C (ethyl radical) + [CH2]c1ccc(C)cc1 | 76.5 |
| C-C | [CH2]CC + Cc1cc[c]cc1 | 102.9 |
| C-C | CCCc1cc[c]cc1 + [CH3] (methyl radical) | 103.2 |
| C-H | [CH2]CCc1ccc(C)cc1 + [H] (hydrogen atom) | 101.5 |
| C-H | C[CH]Cc1ccc(C)cc1 + [H] (hydrogen atom) | 99.1 |
| C-H | CC[CH]c1ccc(C)cc1 + [H] (hydrogen atom) | 88.0 |
| C-H | CCCc1[c]cc(C)cc1 + [H] (hydrogen atom) | 112.3 |
| C-H | CCCc1c[c]c(C)cc1 + [H] (hydrogen atom) | 112.3 |
| C-H | [CH2]c1ccc(CCC)cc1 + [H] (hydrogen atom) | 89.3 |

CCCc1ccc(N)cc1

| bond | radicals formed | bond dissociation enthalpy (kcal/mol) |
| --- | --- | --- |
| C-C | [CH3] (methyl radical) + [CH2]Cc1ccc(N)cc1 | 89.8 |
| C-C | [CH2]C (ethyl radical) + [CH2]c1ccc(N)cc1 | 75.6 |
| C-C | [CH2]CC + Nc1cc[c]cc1 | 103.2 |
| C-N | CCCc1cc[c]cc1 + [NH2] (amino radical) | 103.7 |
| C-H | [CH2]CCc1ccc(N)cc1 + [H] (hydrogen atom) | 101.4 |
| C-H | C[CH]Cc1ccc(N)cc1 + [H] (hydrogen atom) | 99.0 |
| C-H | CC[CH]c1ccc(N)cc1 + [H] (hydrogen atom) | 87.2 |
| C-H | CCCc1[c]cc(N)cc1 + [H] (hydrogen atom) | 112.3 |
| C-H | CCCc1c[c]c(N)cc1 + [H] (hydrogen atom) | 112.9 |
| N-H | CCCc1ccc([NH])cc1 + [H] (hydrogen atom) | 89.7 |